Calculated bond lengths and angles (gas phase, atoms numbered as in the SMILES, hydrogens last)

**NN(COCc1cc(F)ns1)C(=O)[C@@H]1OCN[C@@H]2CCCO[C@@H]21**

bond     length (Å)
N1-N2    1.416
N2-C3    1.446
C3-O4    1.404
O4-C5    1.410
C5-C6    1.492
C6:C7    1.367
C7:C8    1.414
C8-F9    1.328
C8:N10   1.298
N10:S11  1.650
N2-C12   1.365
C12=O13  1.221
C12-C14  1.522
C14-O15  1.407
O15-C16  1.426
C16-N17  1.434
N17-C18  1.462
C18-C19  1.523
C19-C20  1.526
C20-C21  1.517
C21-O22  1.422
O22-C23  1.418
S11:C6   1.709
C23-C14  1.526
C23-C18  1.532

angle       value (degrees)
N1-N2-C3    114.6
N1-N2-C12   116.4
C3-N2-C12   126.8
N2-C3-O4    114.0
C3-O4-C5    114.1
O4-C5-C6    107.1
C5-C6-C7    129.5
C5-C6-S11   121.5
C7-C6-S11   109.0
C6-C7-C8    108.6
C7-C8-F9    121.6
C7-C8-N10   119.1
F9-C8-N10   119.3
C8-N10-S11  107.8

**NN(COCc1cc(F)ns1)C(=O)[C@@H]1OCN[C@@H]2CCCO[C@H]21**

bond     length (Å)
N1-N2    1.412
N2-C3    1.438
C3-O4    1.411
O4-C5    1.415
C5-C6    1.497
C6:C7    1.368
C7:C8    1.413
C8-F9    1.329
C8:N10   1.298
N10:S11  1.652
N2-C12   1.373
C12=O13  1.215
C12-C14  1.532
C14-O15  1.412
O15-C16  1.426
C16-N17  1.446
N17-C18  1.468
C18-C19  1.520
C19-C20  1.524
C20-C21  1.515
C21-O22  1.432
O22-C23  1.418
S11:C6   1.710
C23-C14  1.537
C23-C18  1.524

angle       value (degrees)
N1-N2-C3    116.4
N1-N2-C12   123.7
C3-N2-C12   119.7
N2-C3-O4    115.5
C3-O4-C5    114.6
O4-C5-C6    109.9
C5-C6-C7    130.3
C5-C6-S11   120.5
C7-C6-S11   109.2
C6-C7-C8    108.5
C7-C8-F9    121.7
C7-C8-N10   119.2
F9-C8-N10   119.1
C8-N10-S11  107.8

**NN(COCc1cc(F)ns1)C(=O)[C@@H]1OCN[C@H]2CCCO[C@@H]21**

bond     length (Å)
N1-N2    1.411
N2-C3    1.440
C3-O4    1.410
O4-C5    1.413
C5-C6    1.501
C6:C7    1.367
C7:C8    1.414
C8-F9    1.326
C8:N10   1.300
N10:S11  1.649
N2-C12   1.375
C12=O13  1.215
C12-C14  1.533
C14-O15  1.425
O15-C16  1.446
C16-N17  1.428
N17-C18  1.460
C18-C19  1.514
C19-C20  1.527
C20-C21  1.520
C21-O22  1.421
O22-C23  1.407
S11:C6   1.711
C23-C14  1.521
C23-C18  1.525

angle       value (degrees)
N1-N2-C3    116.3
N1-N2-C12   123.4
C3-N2-C12   120.1
N2-C3-O4    115.8
C3-O4-C5    114.5
O4-C5-C6    111.3
C5-C6-C7    127.4
C5-C6-S11   123.9
C7-C6-S11   108.7
C6-C7-C8    108.7
C7-C8-F9    121.8
C7-C8-N10   119.4
F9-C8-N10   118.9
C8-N10-S11  107.4

**NN(COCc1cc(F)ns1)C(=O)[C@@H]1OCN[C@H]2CCCO[C@H]21**

bond     length (Å)
N1-N2    1.403
N2-C3    1.440
C3-O4    1.412
O4-C5    1.423
C5-C6    1.500
C6:C7    1.365
C7:C8    1.418
C8-F9    1.323
C8:N10   1.299
N10:S11  1.651
N2-C12   1.370
C12=O13  1.219
C12-C14  1.526
C14-O15  1.414
O15-C16  1.427
C16-N17  1.436
N17-C18  1.471
C18-C19  1.523
C19-C20  1.523
C20-C21  1.516
C21-O22  1.425
O22-C23  1.417
S11:C6   1.718
C23-C14  1.549
C23-C18  1.531

angle       value (degrees)
N1-N2-C3    118.4
N1-N2-C12   119.7
C3-N2-C12   120.3
N2-C3-O4    113.0
C3-O4-C5    113.4
O4-C5-C6    112.4
C5-C6-C7    128.8
C5-C6-S11   122.5
C7-C6-S11   108.7
C6-C7-C8    108.9
C7-C8-F9    121.8
C7-C8-N10   119.1
F9-C8-N10   119.1
C8-N10-S11  107.7